Reaction enthalpies from bond strengths, calculated (isolated molecules, 298.15 K, bond dissociation enthalpies in kJ/mol, from a machine-learned potential, ±3 kJ/mol)

O=C(O)c1ncc(Cc2ccccc2)cn1 + hydrogen bromide, Br → bromobenzene, Brc1ccccc1 + Cc1cnc(C(=O)O)nc1; broken C-C in O=C(O)c1ncc(Cc2ccccc2)cn1 380, Br-H in hydrogen bromide, Br 365; formed C-Br in bromobenzene, Brc1ccccc1 343, C-H in Cc1cnc(C(=O)O)nc1 377; ΔH 745 - 720 = 25 kJ/mol